## Calculated enthalpies of isomers (isolated molecules, 298.15 K)

### C6H10Si (±0.007 eV)

isomer: relative enthalpy (eV)
C#C[C@@H]1CC[C@H]1[SiH3]: 0.000
C#C[C@@H]1CC[C@@H]1[SiH3]: 0.002

### C11H14N2O3 (±0.011 eV)

O=C(O/C=C\[C@@H]1CCCCN1)c1ccno1: 0.108
O=C(O/C=C/[C@@H]1CCCCN1)c1ccno1: 0.000

### C15H25N3O (±0.013 eV)

CC(C)[C@@H]1C[C@@H]2CCCCO[C@]2(Cc2nc[nH]n2)C1: 0.000
CC(C)[C@@H]1C[C@@H]2CCCCO[C@@]2(Cc2nc[nH]n2)C1: 0.141
CC(C)[C@@H]1C[C@H]2CCCCO[C@@]2(Cc2nc[nH]n2)C1: 0.014
CC(C)[C@@H]1C[C@H]2CCCCO[C@]2(Cc2nc[nH]n2)C1: 0.124

### C9H12O5 (±0.01 eV)

CC(=O)OC[C@@H](O)[C@H](O)c1ccco1: 0.024
CC(=O)OC[C@@H](O)[C@@H](O)c1ccco1: 0.000

### C7H10F2O2 (±0.009 eV)

CC#C[C@@H](O)[C@@H](O)CC(F)F: 0.026
CC#C[C@@H](O)[C@H](O)CC(F)F: 0.000

### C14H16FN3O4S (±0.014 eV)

C[C@@H](NS(=O)(=O)[C@H]1CCc2ccccc2C1)Oc1nonc1F: 0.111
C[C@@H](NS(=O)(=O)[C@@H]1CCc2ccccc2C1)Oc1nonc1F: 0.000

### C10H10ClNO (±0.01 eV)

CC(=O)/C=N\Cc1ccc(Cl)cc1: 0.261
CC(=O)/C=N/Cc1ccc(Cl)cc1: 0.000

### C10H9NOS (±0.02 eV)

c1ccc(OCc2cnsc2)cc1: 0.786
c1ccc(SCc2ncco2)cc1: 0.622
Oc1cc(Cc2ccccc2)sn1: 0.021
Oc1nc(Cc2ccccc2)cs1: 0.000
c1cncc(COc2cccs2)c1: 1.104
CC(=O)c1sc(C#N)c2c1CCC2: 0.343
c1ccc(COc2cscn2)cc1: 0.625
CSc1cc(-c2ccccc2)on1: 1.386